Relaxed molecules: calculated positions (Å); atoms in no particular order

atom	x (Å)	y (Å)	z (Å)
C1	-1.20	0.98	0.88
C2	0.75	0.55	-0.50
H3	-0.95	3.25	-1.65
H4	1.62	-0.05	-0.70
O5	0.23	-0.82	1.42
O6	0.60	-3.09	2.18
H7	-0.79	-3.22	-0.54
C8	-0.08	0.24	0.57
O9	1.65	-2.43	-0.06
C10	-1.51	2.07	0.07
P11	0.51	-2.27	0.84
H12	-2.39	2.67	0.29
O13	-0.89	-2.66	0.24
H14	1.50	-3.37	2.36
C15	-0.71	2.41	-1.01
O16	1.16	2.01	-2.37
H17	-1.82	0.70	1.72
H18	1.90	1.39	-2.46
C19	0.41	1.64	-1.29

SMILES: O=P(O)(O)Oc1cccc(O)c1


atom	x (Å)	y (Å)	z (Å)
H1	0.82	0.67	-3.34
N2	0.60	3.25	-0.81
C3	0.48	-1.15	0.72
C4	-0.16	-1.01	3.20
H5	-0.57	-0.39	-3.13
C6	-0.03	2.49	-1.41
C7	-0.80	1.50	-2.16
H8	0.84	-2.15	0.49
C9	-0.59	-1.16	1.76
C10	0.07	0.33	-2.62
C11	0.77	-0.36	-1.48
C12	-0.87	0.12	2.50
H13	0.89	-0.89	3.40
H14	2.48	-0.46	-2.26
N15	1.99	-0.72	-1.41
H16	-1.60	1.13	-1.51
H17	-1.26	1.99	-3.01
H18	-1.89	0.33	2.78
O19	-0.09	-0.58	-0.47
H20	1.33	-0.55	1.03
H21	-1.43	-1.81	1.57
H22	-0.28	0.99	2.22
H23	-0.71	-1.56	3.95

SMILES: N#CCCC(=N)OCC1CC1


atom	x (Å)	y (Å)	z (Å)
C1	-4.51	-1.43	0.46
O2	-3.85	0.89	0.32
C3	0.05	-0.33	0.13
C4	2.33	0.15	-0.03
H5	-5.52	-1.05	0.52
H6	2.55	-0.39	0.89
C7	3.22	1.34	-0.18
C8	4.51	1.20	-0.85
H9	-4.27	-2.01	1.34
H10	-0.52	-2.10	0.29
H11	2.46	-0.53	-0.87
C12	-1.31	0.32	0.15
H13	-1.38	1.01	0.99
H14	-1.46	0.89	-0.77
H15	-4.40	-2.08	-0.41
H16	4.80	0.24	-1.25
H17	5.32	1.87	-0.58
O18	0.99	0.62	0.01
O19	3.41	1.82	-1.51
C20	-3.56	-0.28	0.34
O21	-2.28	-0.71	0.26
H22	3.09	2.12	0.56
N23	0.34	-1.56	0.20

SMILES: CC(=O)OCC(=N)OC[C@H]1CO1